# Conformers (computed, gas phase, atoms numbered as in the SMILES, hydrogens last, ±0.1 kcal/mol)

## COC(=O)n1cnc2ccccc21

conformer,shape,relative energy (kcal/mol)
1,C1-O2-C3-O4 0°; O2-C3-N5-C6 0°,0.00
2,C1-O2-C3-O4 0°; O2-C3-N5-C6 180°,0.47

## COC(=O)n1cncc1C(=O)[C@H]1CCC[C@H]2CCCCC[C@H]21

conformer,shape,relative energy (kcal/mol)
1,C1-O2-C3-O4 -1°; O2-C3-N5-C6 -36°; C8-C9-C10-O11 141°; C9-C10-C12-C13 166°; C10 on C12 equatorial; C17 on C16 equatorial; C21 on C22 axial,0.00
2,C1-O2-C3-O4 -2°; O2-C3-N5-C6 -23°; C8-C9-C10-O11 -32°; C9-C10-C12-C13 -175°; C10 on C12 equatorial; C17 on C16 equatorial; C21 on C22 axial,1.35
3,C1-O2-C3-O4 -3°; O2-C3-N5-C6 157°; C8-C9-C10-O11 -53°; C9-C10-C12-C13 163°; C10 on C12 equatorial; C17 on C16 equatorial; C21 on C22 axial,1.66
4,C1-O2-C3-O4 1°; O2-C3-N5-C6 34°; C8-C9-C10-O11 -136°; C9-C10-C12-C13 54°; C10 on C12 equatorial; C17 on C16 equatorial; C21 on C22 axial,2.73
5,C1-O2-C3-O4 -3°; O2-C3-N5-C6 154°; C8-C9-C10-O11 -51°; C9-C10-C12-C13 170°; C10 on C12 equatorial; C17 on C16 equatorial; C21 on C22 axial,2.86

## COC(=O)n1cncc1C(=O)[C@H]1CCC[C@@H]2CCCCC[C@H]21

conformer,shape,relative energy (kcal/mol)
1,C1-O2-C3-O4 9°; O2-C3-N5-C6 -143°; C8-C9-C10-O11 -141°; C9-C10-C12-C13 77°; C10 on C12 axial; C17 on C16 equatorial; C21 on C22 equatorial,0.00
2,C1-O2-C3-O4 8°; O2-C3-N5-C6 -143°; C8-C9-C10-O11 -139°; C9-C10-C12-C13 84°; C10 on C12 axial; C17 on C16 equatorial; C21 on C22 equatorial,0.04
3,C1-O2-C3-O4 0°; O2-C3-N5-C6 -17°; C8-C9-C10-O11 100°; C9-C10-C12-C13 63°; C10 on C12 axial; C17 on C16 equatorial; C21 on C22 equatorial,3.38
4,C1-O2-C3-O4 10°; O2-C3-N5-C6 -141°; C8-C9-C10-O11 -143°; C9-C10-C12-C13 82°,4.40
5,C1-O2-C3-O4 -2°; O2-C3-N5-C6 -23°; C8-C9-C10-O11 -39°; C9-C10-C12-C13 131°; C10 on C12 axial; C17 on C16 equatorial; C21 on C22 equatorial,5.07

## COC(=O)n1cncc1C(=O)[C@H]1CCC[C@@H]2CCCCC[C@@H]21

conformer,shape,relative energy (kcal/mol)
1,C1-O2-C3-O4 -4°; O2-C3-N5-C6 156°; C8-C9-C10-O11 -43°; C9-C10-C12-C13 135°; C10 on C12 equatorial; C17 on C16 axial; C21 on C22 equatorial,0.00
2,C1-O2-C3-O4 1°; O2-C3-N5-C6 32°; C8-C9-C10-O11 -135°; C9-C10-C12-C13 64°; C10 on C12 axial; C17 on C16 equatorial; C21 on C22 axial,0.82
3,C1-O2-C3-O4 10°; O2-C3-N5-C6 -137°; C8-C9-C10-O11 -152°; C9-C10-C12-C13 144°; C10 on C12 axial; C17 on C16 equatorial; C21 on C22 axial,1.47
4,C1-O2-C3-O4 -1°; O2-C3-N5-C6 -38°; C8-C9-C10-O11 138°; C9-C10-C12-C13 -54°; C10 on C12 equatorial; C17 on C16 axial; C21 on C22 equatorial,2.03

## COC(=O)n1cncc1C(F)F

conformer,shape,relative energy (kcal/mol)
1,C1-O2-C3-O4 0°; O2-C3-N5-C6 -8°; C8-C9-C10-F11 -10°,0.00
2,C1-O2-C3-O4 3°; O2-C3-N5-C6 -173°; C8-C9-C10-F11 -110°,0.56
3,C1-O2-C3-O4 0°; O2-C3-N5-C6 180°; C8-C9-C10-F11 -119°,1.36
4,C1-O2-C3-O4 0°; O2-C3-N5-C6 0°; C8-C9-C10-F11 -119°,2.24

## COC(=O)n1cncc1[C@H](N)N(/C=N/O)C1CCCC1

conformer,shape,relative energy (kcal/mol)
1,C1-O2-C3-O4 8°; O2-C3-N5-C6 -154°; C8-C9-C10-N11 7°; C9-C10-N11-H27 -69°; C9-C10-N12-C13 -154°,0.00
2,C1-O2-C3-O4 2°; O2-C3-N5-C6 13°; C8-C9-C10-N11 12°; C9-C10-N11-H27 61°; C9-C10-N12-C13 -158°,1.40
3,C1-O2-C3-O4 5°; O2-C3-N5-C6 -164°; C8-C9-C10-N11 10°; C9-C10-N11-H27 -60°; C9-C10-N12-C13 51°,2.93
4,C1-O2-C3-O4 4°; O2-C3-N5-C6 -154°; C8-C9-C10-N11 4°; C9-C10-N11-H27 -69°; C9-C10-N12-C13 68°; hydrogen bond N11-H···N14 2.27 Å,3.04
5,C1-O2-C3-O4 -2°; O2-C3-N5-C6 -15°; C8-C9-C10-N11 -114°; C9-C10-N11-H27 170°; C9-C10-N12-C13 -67°; hydrogen bond N11-H···O4 2.12 Å,5.13